**Tautomers, computed (isolated molecules, 298.15 K, from a machine-learned potential, ±0.2 kcal/mol)**

tautomer A: tautomer B; ΔH (A to B) (kcal/mol); ΔG (A to B) (kcal/mol); B at equilibrium (%)
- N=CC1CC1: NC=C1CC1; 13.8; 13.3; <1